# Reaction thermochemistry (computed, isolated molecules, 298.15 K, from a machine-learned potential, ±0.8 kcal/mol)

| reaction | heat of reaction (kcal/mol) | Gibbs energy of reaction (kcal/mol) |
| --- | --- | --- |
| Clc1ccc2ccc(-c3ccccc3)nc2c1 + ClCl -> Clc1ccc2cc(Cl)c(-c3ccccc3)nc2c1 + Cl | -25.4 | -24.9 |
| Clc1ccc2ccc(-c3ccccc3)nc2c1 + ClCl -> Clc1ccc(-c2ccc3ccc(Cl)cc3n2)cc1 + Cl | -29.5 | -28.8 |
| C=CC(OCC=CCO)OC(C)=O + O -> CC(=O)OC(OCC=CCO)C(C)O | -13.4 | -2.1 |
| C=CC(OCC=CCO)OC(C)=O + ClCl -> C=CC(OC(C)=O)OC(Cl)C=CCO + Cl | -30.3 | -30.9 |
| COCNS(=O)(=O)c1cccc(C2CC2)c1 + [H][H] -> CCCc1cccc(S(=O)(=O)NCOC)c1 | -36.1 | -28.0 |
| COCNS(=O)(=O)c1cccc(C2CC2)c1 + O[N+](=O)[O-] -> COCNS(=O)(=O)c1cc(C2CC2)ccc1[N+](=O)[O-] + O | -25.6 | -23.5 |
| C=CNNC1CC1 + Cl -> ClCCNNC1CC1 | -11.1 | -0.3 |
| C=CNNC1CC1 + C=CC=C -> C1=CCC(NNC2CC2)CC1 | -36.8 | -22.1 |